## Calculated bonds broken and formed (gas phase, 298.15 K, bond dissociation enthalpies in kJ/mol, from a machine-learned potential, ±3 kJ/mol)

CSc1c[nH]c2cc(C)ccc12 + Cl (hydrogen chloride) → CCl (chloromethane) + Cc1ccc2c(S)c[nH]c2c1; broken C-S in CSc1c[nH]c2cc(C)ccc12 256.9, Cl-H in Cl (hydrogen chloride) 431.1; formed C-Cl in CCl (chloromethane) 349.7, S-H in Cc1ccc2c(S)c[nH]c2c1 311.7; ΔH 688.0 - 661.4 = 26.6 kJ/mol

CSc1c[nH]c2cc(C3CC3)ccc12 + ClCl (chlorine) → CSc1c[nH]c2cc(C3CC3Cl)ccc12 + Cl (hydrogen chloride); broken C-H in CSc1c[nH]c2cc(C3CC3)ccc12 451.8, Cl-Cl in ClCl (chlorine) 242.0; formed C-Cl in CSc1c[nH]c2cc(C3CC3Cl)ccc12 379.4, H-Cl in Cl (hydrogen chloride) 431.1; ΔH 693.8 - 810.5 = -116.7 kJ/mol

CSc1c[nH]c2cc(C=O)ccc12 + ClCl (chlorine) → O=Cc1ccc2c(SCCl)c[nH]c2c1 + Cl (hydrogen chloride); broken C-H in CSc1c[nH]c2cc(C=O)ccc12 395.6, Cl-Cl in ClCl (chlorine) 242.0; formed C-Cl in O=Cc1ccc2c(SCCl)c[nH]c2c1 322.7, H-Cl in Cl (hydrogen chloride) 431.1; ΔH 637.6 - 753.8 = -116.2 kJ/mol

CSc1c[nH]c2cc(CO)ccc12 + ClCl (chlorine) → Cl (hydrogen chloride) + CSc1c[nH]c2cc(C(O)Cl)ccc12; broken H-C in CSc1c[nH]c2cc(CO)ccc12 345.5, Cl-Cl in ClCl (chlorine) 242.0; formed H-Cl in Cl (hydrogen chloride) 431.1, C-Cl in CSc1c[nH]c2cc(C(O)Cl)ccc12 297.3; ΔH 587.5 - 728.4 = -140.9 kJ/mol